## Computed bond strengths (isolated molecules, 298.15 K, ±2 kJ/mol)

### CC(C)c1ccc2nc(N(C)C)[nH]c2c1

bond: radicals formed; bond dissociation enthalpy (kJ/mol)
- C-N: C[N]c1nc2ccc(C(C)C)cc2[nH]1 + [CH3]; 281.1
- C-C: [CH3] + C[CH]c1ccc2nc(N(C)C)[nH]c2c1; 316.3
- N-H: CC(C)c1ccc2c(c1)[N]C(N(C)C)=N2 + [H]; 343.0
- C-H: C[C](C)c1ccc2nc(N(C)C)[nH]c2c1 + [H]; 361.2
- C-H: [CH2]N(C)c1nc2ccc(C(C)C)cc2[nH]1 + [H]; 381.9
- C-C: C[CH]C + CN(C)c1nc2cc[c]cc2[nH]1; 421.4
- C-H: [CH2]C(C)c1ccc2nc(N(C)C)[nH]c2c1 + [H]; 423.8
- C-N: CC(C)c1ccc2n[c][nH]c2c1 + C[N]C; 433.9
- C-H: CC(C)c1[c]cc2nc(N(C)C)[nH]c2c1 + [H]; 469.5
- C-H: CC(C)c1[c]c2[nH]c(N(C)C)nc2cc1 + [H]; 471.4
- C-H: CC(C)c1c[c]c2nc(N(C)C)[nH]c2c1 + [H]; 477.3

### CC(C)c1ccc2nc(N)[nH]c2c1

- C-C: [CH3] + C[CH]c1ccc2nc(N)[nH]c2c1; 317.0
- N-H: CC(C)c1ccc2c(c1)[N]C(N)=N2 + [H]; 359.1
- N-H: CC(C)c1ccc2nc([NH])[nH]c2c1 + [H]; 359.9
- C-H: C[C](C)c1ccc2nc(N)[nH]c2c1 + [H]; 362.8
- C-C: C[CH]C + Nc1nc2cc[c]cc2[nH]1; 421.5
- C-H: [CH2]C(C)c1ccc2nc(N)[nH]c2c1 + [H]; 424.2
- C-N: CC(C)c1ccc2n[c][nH]c2c1 + [NH2]; 465.6
- C-H: CC(C)c1[c]cc2nc(N)[nH]c2c1 + [H]; 469.7
- C-H: CC(C)c1[c]c2[nH]c(N)nc2cc1 + [H]; 472.0
- C-H: CC(C)c1c[c]c2nc(N)[nH]c2c1 + [H]; 477.6